**Bonds broken and formed (calculated, gas phase, 298.15 K, bond dissociation enthalpies in kJ/mol, machine-learned potential, ±3 kJ/mol)**

N#Cc1ccc(CC(O)(C#N)c2cccs2)cc1 + O (water) -> N#Cc1ccc(O)cc1 + CC(O)(C#N)c1cccs1; broken C-C in N#Cc1ccc(CC(O)(C#N)c2cccs2)cc1 449.3, O-H in O (water) 496.4; formed C-O in N#Cc1ccc(O)cc1 470.7, C-H in CC(O)(C#N)c1cccs1 437.5; ΔH 945.7 - 908.2 = 37.5 kJ/mol